Tautomeric equilibria (calculated, isolated molecules, 298.15 K, machine-learned potential, ±0.02 eV)

tautomer A: tautomer B, ΔH (A to B) (eV), ΔG (A to B) (eV)
- O=C(CCF)CC(O)B(O)O: OB(O)C(O)C=C(O)CCF, 0.393, 0.415
- O=C(CCF)CC(O)B(O)O: OB(O)C(O)CC(O)=CCF, 0.373, 0.365
- ONc1c(B(O)O)c2cnccc2c2[nH]nnc12: ONc1c(B(O)O)c2cnccc2c2nn[nH]c12, 0.170, 0.162
- ONc1c(B(O)O)c2cnccc2c2[nH]nnc12: ONc1c(B(O)O)c2c[nH]ccc2c2nnnc12, 0.656, 0.659
- ONc1c(B(O)O)c2cnccc2c2[nH]nnc12: ONc1c(B(O)O)c2cnccc2c2n[nH]nc12, 0.059, 0.053
- CN=C(CC(=O)O)OC: CN=C(C=C(O)O)OC, 0.593, 0.632
- CN=C(CC(=O)O)OC: CNC(=CC(=O)O)OC, -0.162, -0.131